**Calculated proton affinities (gas phase, 298.15 K, machine-learned potential, ±2 kJ/mol)**

**FC(F)C1CN1C(F)F**

ion formed	atom	proton affinity (kJ/mol)
FC(F)C1C[NH+]1C(F)F	N	838.6

**O=Cc1ccncc1C(=O)O**

ion formed	atom	proton affinity (kJ/mol)
O=Cc1cc[nH+]cc1C(=O)O	N	892.0
O=Cc1ccncc1C(O)=[OH+]	O	856.7

**CS(=O)(=O)C1=CC1C=O**

ion formed	atom	proton affinity (kJ/mol)
CS(=O)(=O)C1=CC1C=[OH+]	O	831.1
CS(=O)(=[OH+])C1=CC1C=O	O	828.2

**FC1CCN(S)CC1**

ion formed	atom	proton affinity (kJ/mol)
FC1CC[NH+](S)CC1	N	894.5
FC1CCN([SH2+])CC1	S	799.4

**COc1ccnc(F)n1**

ion formed	atom	proton affinity (kJ/mol)
COc1cc[nH+]c(F)n1	N	891.6
COc1ccnc(F)[nH+]1	N	859.7
C[OH+]c1ccnc(F)n1	O	713.6